Reaction enthalpies from bond strengths, calculated (isolated molecules, 298.15 K, bond dissociation enthalpies in kcal/mol, ±0.5 kcal/mol)

NC(O)C(=O)NCC(F)(F)F + Br -> NBr + O=C(CO)NCC(F)(F)F: ΔH 30.5 kcal/mol
  broken: N-C in NC(O)C(=O)NCC(F)(F)F 80.1, Br-H in Br 87.2
  formed: N-Br in NBr 52.1, C-H in O=C(CO)NCC(F)(F)F 84.7